## Conformers, calculated (isolated molecules, atoms numbered as in the SMILES, hydrogens last, ±0.1 kcal/mol)

### O=C[C@H](CCF)[C@H]1CO1

conformer	shape	energy above the lowest (kcal/mol)
1	O1-C2-C3-C4 4°; C2-C3-C4-C5 72°; C3-C4-C5-F6 61°; C2-C3-C7-C8 -138°	0.00
2	O1-C2-C3-C4 1°; C2-C3-C4-C5 177°; C3-C4-C5-F6 -57°; C2-C3-C7-C8 -139°	0.19
3	O1-C2-C3-C4 3°; C2-C3-C4-C5 70°; C3-C4-C5-F6 174°; C2-C3-C7-C8 -139°	1.41
4	O1-C2-C3-C4 -3°; C2-C3-C4-C5 171°; C3-C4-C5-F6 -177°; C2-C3-C7-C8 -136°	1.74
5	O1-C2-C3-C4 127°; C2-C3-C4-C5 155°; C3-C4-C5-F6 -176°; C2-C3-C7-C8 80°	2.56

### O=C[C@H](CCF)[C@@H]1CO1

conformer	shape	energy above the lowest (kcal/mol)
1	O1-C2-C3-C4 11°; C2-C3-C4-C5 67°; C3-C4-C5-F6 59°; C2-C3-C7-C8 -88°	0.00
2	O1-C2-C3-C4 15°; C2-C3-C4-C5 70°; C3-C4-C5-F6 62°; C2-C3-C7-C8 40°	0.06
3	O1-C2-C3-C4 123°; C2-C3-C4-C5 162°; C3-C4-C5-F6 -64°; C2-C3-C7-C8 -93°	0.18
4	O1-C2-C3-C4 -9°; C2-C3-C4-C5 -69°; C3-C4-C5-F6 -72°; C2-C3-C7-C8 27°	0.68
5	O1-C2-C3-C4 119°; C2-C3-C4-C5 80°; C3-C4-C5-F6 -62°; C2-C3-C7-C8 -98°	0.99

### O=[N+]([O-])c1ccc([C@H]2[C@@H]3[C@@H](F)[C@H]23)cc1

conformer	shape	energy above the lowest (kcal/mol)
1	O1-N2-C4-C5 -1°; C6-C7-C8-C9 145°	0.00
2	O1-N2-C4-C5 -1°; C6-C7-C8-C9 -124°	2.35

### C(#CC1(S[C@H]2CC[C@@H]3CNCC[C@@H]32)CCCCC1)c1ncsn1

conformer	shape	energy above the lowest (kcal/mol)
1	C2-C3-S4-C5 78°; C3-S4-C5-C6 -174°; C2 on C3 axial; S4 on C3 equatorial; C7 on C8 axial; C5 on C13 equatorial	0.00
2	C2-C3-S4-C5 59°; C3-S4-C5-C6 97°; C2 on C3 axial; S4 on C3 equatorial; C7 on C8 axial; C5 on C13 equatorial	1.23
3	C2-C3-S4-C5 -65°; C3-S4-C5-C6 -69°; C2 on C3 axial; S4 on C3 equatorial; C7 on C8 axial; C5 on C13 equatorial	3.59
4	C2-C3-S4-C5 49°; C3-S4-C5-C6 -70°; C2 on C3 axial; S4 on C3 equatorial; C7 on C8 axial; C5 on C13 equatorial	3.61
5	C2-C3-S4-C5 69°; C3-S4-C5-C6 166°	4.33